## Computed enthalpies of isomers of C3H6N2O2 (gas phase, 298.15 K, machine-learned potential, ±0.007 eV)

isomer	enthalpy above the lowest of these (eV)
NC(=O)[C@H]1O[C@@H]1N	0.000
NC(=O)[C@H]1O[C@H]1N	0.011